Bond lengths and angles, computed (gas phase, atoms numbered as in the SMILES, hydrogens last)

O/C(=C\C1CCC1)CCc1ccccc1

bond: length (Å)
- O1-C2: 1.371
- C2=C3: 1.337
- C3-C4: 1.486
- C4-C5: 1.550
- C5-C6: 1.543
- C6-C7: 1.543
- C2-C8: 1.492
- C8-C9: 1.539
- C9-C10: 1.503
- C10:C11: 1.395
- C11:C12: 1.391
- C12:C13: 1.391
- C13:C14: 1.391
- C14:C15: 1.391
- C7-C4: 1.554
- C15:C10: 1.395

angle: value (degrees)
- O1-C2-C3: 124.4
- O1-C2-C8: 110.9
- C3-C2-C8: 124.6
- C2-C3-C4: 126.6
- C3-C4-C5: 118.8
- C3-C4-C7: 118.7
- C5-C4-C7: 87.5
- C4-C5-C6: 88.7
- C5-C6-C7: 88.1
- C6-C7-C4: 88.5
- C2-C8-C9: 112.0
- C8-C9-C10: 111.8
- C9-C10-C11: 120.7
- C9-C10-C15: 120.7

O/C(=C/C1CCC1)COc1ccccc1

bond: length (Å)
- O1-C2: 1.366
- C2=C3: 1.335
- C3-C4: 1.485
- C4-C5: 1.551
- C5-C6: 1.543
- C6-C7: 1.543
- C2-C8: 1.504
- C8-O9: 1.425
- O9-C10: 1.372
- C10:C11: 1.394
- C11:C12: 1.386
- C12:C13: 1.394
- C13:C14: 1.387
- C14:C15: 1.395
- C7-C4: 1.552
- C15:C10: 1.391

angle: value (degrees)
- O1-C2-C3: 120.1
- O1-C2-C8: 113.5
- C3-C2-C8: 126.3
- C2-C3-C4: 126.6
- C3-C4-C5: 118.5
- C3-C4-C7: 119.0
- C5-C4-C7: 87.3
- C4-C5-C6: 88.4
- C5-C6-C7: 87.9
- C6-C7-C4: 88.4
- C2-C8-O9: 111.2
- C8-O9-C10: 117.6
- O9-C10-C11: 115.2
- O9-C10-C15: 124.3